Distorted molecules: calculated positions (Å) and forces (eV/Å, ±0.009); atoms in the order of the SMILES, hydrogens last

NC(=O)CC(=O)O/N=C/CF

Energy above the relaxed shape: 4.299 eV

atom x y z Fx Fy Fz
N1 2.705 -1.335 -1.895 -6.745 2.423 1.443
C2 2.656 -1.548 -0.575 -8.803 2.448 -7.107
O3 3.407 -2.113 -0.009 11.025 -5.796 7.521
C4 1.292 -1.641 -0.129 -3.406 3.737 8.311
C5 0.373 -0.468 -0.384 0.996 -4.083 -3.593
O6 0.124 -0.313 -1.532 -0.415 2.202 -3.109
O7 -0.349 -0.071 0.566 -2.368 3.335 4.224
N8 -1.271 1.085 0.187 -1.387 -1.556 2.586
C9 -2.025 1.368 1.256 1.997 1.749 -8.685
C10 -2.944 2.481 0.976 -0.922 -0.933 -2.280
F11 -4.153 2.092 1.568 0.339 0.742 -0.526
H12 2.023 -0.754 -2.358 -0.110 -0.177 0.244
H13 3.495 -1.420 -2.272 7.904 -0.777 -3.883
H14 1.270 -1.499 1.135 0.931 -0.878 -2.874
H15 0.706 -2.533 -0.155 0.164 -0.742 -1.050
H16 -1.811 1.198 2.170 1.282 -2.334 6.159
H17 -2.596 3.410 1.347 0.054 0.856 0.850
H18 -2.996 2.597 -0.170 -0.538 -0.219 1.768

Bond to hydrogen, length, relaxed length, force on H away from its neighbour:
N1–H12 1.008 1.006 -0.140
N1–H13 0.879 1.004 8.840
C4–H14 1.272 1.085 -2.970
C4–H15 1.068 1.092 0.556
C9–H16 0.954 1.086 6.604
C10–H17 1.059 1.089 1.066
C10–H18 1.153 1.087 -1.755

O=C(C[N+](=O)[O-])OP(=O)(O)O

Energy above the relaxed shape: 0.961 eV

atom x y z Fx Fy Fz
O1 1.273 -0.531 0.157 5.817 -3.072 -0.458
C2 0.303 0.026 0.358 -3.786 3.536 2.448
C3 -0.038 0.949 1.563 1.202 -3.843 -0.026
N4 1.072 0.815 2.525 2.031 0.420 2.482
O5 1.954 1.708 2.589 -1.781 -1.126 -0.850
O6 1.092 -0.170 3.294 -0.674 1.037 -1.568
O7 -0.709 0.023 -0.458 -2.464 0.292 -0.985
P8 -0.554 -0.580 -1.952 0.630 5.814 -4.343
O9 0.152 0.434 -2.887 -2.057 -3.364 3.099
O10 -2.064 -0.818 -2.349 0.555 -0.178 0.391
O11 -0.014 -1.964 -1.761 1.251 -2.566 0.487
H12 -0.139 1.891 1.220 -0.010 3.212 -0.921
H13 -0.952 0.609 1.999 -0.378 -0.265 0.477
H14 -2.286 -0.261 -3.101 0.035 0.032 0.006
H15 0.839 -1.998 -1.287 -0.373 0.071 -0.238

Bond to hydrogen, length, relaxed length, force on H away from its neighbour:
C3–H12 1.008 1.086 3.317
C3–H13 1.068 1.085 0.602
O10–H14 0.962 0.961 0.006
O11–H15 0.976 0.967 -0.444

C=CC(=O)CCC(=O)SC

Energy above the relaxed shape: 3.763 eV

atom x y z Fx Fy Fz
C1 -0.344 -1.663 -3.252 -0.245 0.893 1.661
C2 -0.706 -0.468 -2.826 -0.817 2.126 1.049
C3 -0.932 -0.171 -1.339 0.741 2.207 -3.136
O4 -1.230 0.996 -1.080 -0.007 -1.440 0.375
C5 -0.639 -1.198 -0.304 -6.345 -2.073 -6.114
C6 -0.659 -0.573 0.856 -5.264 1.320 12.883
C7 0.420 0.170 1.389 3.624 5.316 -1.380
O8 1.498 0.347 0.790 -1.847 -1.392 1.338
S9 0.079 1.456 2.763 0.985 -1.463 -0.768
C10 1.757 2.250 2.670 -5.583 4.702 1.816
H11 -0.289 -1.812 -4.251 0.498 -0.821 -2.838
H12 -0.103 -2.427 -2.559 0.002 -0.771 0.327
H13 -0.872 0.471 -3.474 0.141 -1.871 0.946
H14 0.206 -1.634 -0.466 5.252 -2.614 -1.380
H15 -1.453 -2.027 -0.453 1.296 1.405 0.538
H16 -1.750 -0.115 1.319 2.883 -0.587 -1.993
H17 -0.679 -1.277 1.805 0.046 -0.065 -1.520
H18 1.641 3.098 3.566 0.382 -1.923 -2.602
H19 1.809 2.654 1.686 0.455 0.448 -0.364
H20 2.474 1.651 2.943 3.800 -3.395 1.162

Bond to hydrogen, length, relaxed length, force on H away from its neighbour:
C1–H11 1.012 1.080 2.951
C1–H12 1.059 1.081 0.770
C2–H13 1.153 1.082 -2.076
C5–H14 0.965 1.090 6.014
C5–H15 1.171 1.092 -1.963
C6–H16 1.271 1.089 -3.413
C6–H17 1.182 1.092 -1.183
C10–H18 1.239 1.087 -3.233
C10–H19 1.065 1.085 0.528
C10–H20 0.973 1.085 5.214

O=[N+]([O-])C1C=COC=C1

Energy above the relaxed shape: 0.893 eV

atom x y z Fx Fy Fz
O1 1.857 0.611 -2.241 1.392 1.603 -2.647
N2 1.494 0.023 -1.280 -4.423 2.775 -0.176
O3 1.994 -0.881 -0.774 2.411 -4.169 2.524
C4 0.113 0.539 -0.690 -0.168 0.941 -0.309
C5 0.387 1.056 0.686 -4.686 -6.783 1.173
C6 -0.166 0.288 1.737 2.462 3.208 -1.397
O7 -0.915 -0.814 1.675 -0.114 -0.053 -0.620
C8 -1.281 -1.175 0.409 -1.908 -1.762 1.646
C9 -0.907 -0.608 -0.694 2.504 2.693 -0.390
H10 -0.164 1.412 -1.367 0.383 -1.437 0.502
H11 0.942 1.851 0.862 2.334 3.487 0.862
H12 0.026 0.614 2.748 -0.163 -0.235 0.142
H13 -2.054 -1.961 0.456 0.717 0.408 -0.080
H14 -1.234 -0.905 -1.635 -0.742 -0.674 -1.229

Bond to hydrogen, length, relaxed length, force on H away from its neighbour:
C4–H10 1.139 1.088 -1.493
C5–H11 0.985 1.078 4.282
C6–H12 1.079 1.078 0.033
C8–H13 1.103 1.078 -0.796
C9–H14 1.040 1.079 1.538

C#CC[C@H](/C=C\c1ccc(F)cc1)OC=C

Energy above the relaxed shape: 0.545 eV

atom x y z Fx Fy Fz
C1 2.261 -2.662 -1.605 -0.646 0.134 0.378
C2 1.215 -2.773 -0.994 0.937 -0.048 -0.129
C3 -0.018 -2.960 -0.217 1.073 -2.003 0.181
C4 -0.530 -1.708 0.381 -0.956 1.155 -0.649
C5 0.365 -1.107 1.382 1.204 0.939 0.835
C6 0.969 0.106 1.359 -1.519 -0.671 -1.743
C7 0.812 1.142 0.298 0.076 0.819 0.511
C8 0.902 0.870 -1.074 0.061 -0.776 1.889
C9 0.775 1.884 -1.973 0.184 -0.675 -3.401
C10 0.579 3.164 -1.593 -0.214 0.994 2.780
F11 0.421 4.120 -2.473 -0.045 0.842 -1.188
C12 0.526 3.541 -0.226 0.251 -4.033 -1.189
C13 0.618 2.505 0.711 0.559 -0.729 -0.806
O14 -1.754 -2.102 1.009 0.202 0.479 -0.129
C15 -2.624 -1.101 1.287 -2.002 -1.790 1.262
C16 -2.617 0.189 1.032 1.234 0.512 -0.463
H17 3.181 -2.487 -2.124 -0.300 -0.134 0.115
H18 0.157 -3.715 0.625 -0.207 0.848 -1.213
H19 -0.756 -3.363 -0.911 -0.191 -0.099 0.278
H20 -0.747 -1.006 -0.452 -0.023 -0.156 0.545
H21 0.554 -1.716 2.268 -0.108 -0.024 -0.233
H22 1.553 0.389 2.181 0.711 0.321 1.127
H23 1.109 -0.145 -1.374 0.019 0.021 -0.232
H24 0.844 1.658 -3.076 -0.113 0.342 1.333
H25 0.369 4.500 0.057 -0.366 2.762 0.686
H26 0.620 2.719 1.770 -0.145 0.082 0.034
H27 -3.500 -1.558 1.823 0.920 0.544 -0.634
H28 -3.426 0.798 1.338 -0.686 0.260 0.265
H29 -1.774 0.690 0.591 0.090 0.089 -0.205

Bond to hydrogen, length, relaxed length, force on H away from its neighbour:
C1–H17 1.071 1.062 -0.335
C3–H18 1.144 1.091 -1.484
C3–H19 1.090 1.090 -0.011
C4–H20 1.111 1.090 -0.503
C5–H21 1.092 1.086 -0.194
C6–H22 1.047 1.085 1.368
C8–H23 1.078 1.080 0.048
C9–H24 1.128 1.078 -1.379
C12–H25 1.012 1.080 2.866
C13–H26 1.080 1.081 0.049
C15–H27 1.124 1.082 -1.240
C16–H28 1.058 1.078 0.751
C16–H29 1.075 1.078 0.196

CC#C[C@H](O)[C@H](O)CO

Energy above the relaxed shape: 3.481 eV

atom x y z Fx Fy Fz
C1 -3.352 -0.745 -0.334 -2.759 -1.165 -4.030
C2 -1.961 -0.664 -0.614 9.018 1.911 -1.247
C3 -0.679 -0.441 -0.852 -10.322 -1.617 2.256
C4 0.730 -0.354 -0.983 -0.705 0.686 -0.060
O5 1.383 -1.480 -0.610 1.625 -1.546 -1.020
C6 1.227 0.867 -0.319 -0.616 4.716 2.533
O7 2.628 1.122 -0.431 0.698 -5.896 -1.166
C8 0.898 1.041 1.258 -8.428 -11.207 -5.387
O9 1.320 -0.092 1.996 3.000 0.911 -0.153
H10 -3.977 -0.086 -1.103 1.379 -1.360 1.239
H11 -3.702 -1.831 -0.537 0.371 1.721 0.533
H12 -3.719 -0.404 0.575 -0.049 0.370 2.007
H13 0.853 -0.322 -1.996 0.910 0.745 -2.947
H14 1.310 -1.424 0.303 0.108 -0.769 3.105
H15 0.734 1.785 -0.759 0.229 -1.086 0.130
H16 2.886 0.045 -0.619 -0.026 4.321 0.726
H17 -0.294 0.920 1.437 2.552 1.004 -0.835
H18 1.206 1.831 1.564 3.943 9.541 3.704
H19 2.288 0.136 1.981 -0.928 -1.283 0.613

Bond to hydrogen, length, relaxed length, force on H away from its neighbour:
C1–H10 1.190 1.088 -2.278
C1–H11 1.159 1.088 -1.818
C1–H12 1.038 1.088 1.897
C4–H13 1.021 1.090 3.057
O5–H14 0.918 0.966 3.034
C6–H15 1.131 1.092 -1.032
O7–H16 1.123 0.964 -4.270
C8–H17 1.211 1.088 -2.735
C8–H18 0.901 1.091 10.966
O9–H19 0.995 0.960 -1.207